Calculated acidities (isolated molecules, 298.15 K, from a machine-learned potential, ±2 kJ/mol)

O=C(Nc1ncncc1B(O)O)c1ccon1

ion formed,atom,deprotonation enthalpy (kJ/mol)
O=C(Nc1ncncc1B([O-])O)c1ccon1,O,1364

C=CNC(S)C=C

ion formed,atom,deprotonation enthalpy (kJ/mol)
C=CNC([S-])C=C,S,1436
C=C[N-]C(S)C=C,N,1497

O=CC=CC(O)c1ccco1

ion formed,atom,deprotonation enthalpy (kJ/mol)
O=CC=CC([O-])c1ccco1,O,1483

OCn1ccnn1

ion formed,atom,deprotonation enthalpy (kJ/mol)
[O-]Cn1ccnn1,O,1465

OC(=Cc1ccccc1)CC1CC1

ion formed,atom,deprotonation enthalpy (kJ/mol)
[O-]C(=Cc1ccccc1)CC1CC1,O,1428

CC(=O)OC1CCCC1F

ion formed,atom,deprotonation enthalpy (kJ/mol)
[CH2-]C(=O)OC1CCCC1F,C,1533

CN(CCO)C(=O)CN

ion formed,atom,deprotonation enthalpy (kJ/mol)
CN(CC[O-])C(=O)CN,O,1505
CN(CCO)C(=O)[CH-]N,C,1521

CC(=O)NC(F)Cc1ccc([N+](=O)[O-])cc1

ion formed,atom,deprotonation enthalpy (kJ/mol)
CC(=O)[N-]C(F)Cc1ccc([N+](=O)[O-])cc1,N,1428
[CH2-]C(=O)NC(F)Cc1ccc([N+](=O)[O-])cc1,C,1508